Reaction thermochemistry (calculated, isolated molecules, 298.15 K, ±0.4 to 1 kcal/mol)

reaction: type; ΔH (kcal/mol); Gibbs energy of reaction (kcal/mol)
CS(=O)(=O)CC(=O)O + O=C(O)CCC(=O)O = CS(=O)(=O)CC(=O)OC(=O)CCC(=O)O + water (O): reverse of the hydrolysis of the C(=O)-O bond; 9.2; 11.3
CS(=O)(=O)CC(=O)OC(=O)C(Cl)CC(=O)O + hydrogen chloride (Cl) = CS(=O)(=O)CC(=O)OC(=O)CCC(=O)O + chlorine (ClCl): reverse of the chlorination of a saturated carbon; 25.7; 23.8
CNC(=O)CCC(=O)OC(=O)CS(C)(=O)=O + water (O) = CS(=O)(=O)CC(=O)OC(=O)CCC(=O)O + methylamine (CN): reverse of the condensation of the acid with methylamine; 6.2; 5.5
CC(=O)OC(=O)CCC(=O)O + dimethyl sulfone (CS(C)(=O)=O) = CS(=O)(=O)CC(=O)OC(=O)CCC(=O)O + methane (C): reverse of the exchange of groups with methane; 0.9; 3.7
COC(=O)CCC(=O)OC(=O)CS(C)(=O)=O + water (O) = CS(=O)(=O)CC(=O)OC(=O)CCC(=O)O + methanol (CO): reverse of the esterification with methanol; 3.7; 3.0
O=C(O)CCC(=O)OC(=O)CS(=O)(=O)CCl + hydrogen chloride (Cl) = CS(=O)(=O)CC(=O)OC(=O)CCC(=O)O + chlorine (ClCl): reverse of the chlorination of a saturated carbon; 21.9; 20.5
acetic acid (CC(=O)O) + CCC(=O)OC(=O)CS(C)(=O)=O = CS(=O)(=O)CC(=O)OC(=O)CCC(=O)O + methane (C): reverse of the exchange of groups with methane; -2.7; 0.7
CCC(=O)OC(=O)CS(C)(=O)=O + carbon dioxide (O=C=O) = CS(=O)(=O)CC(=O)OC(=O)CCC(=O)O: reverse of the loss of carbon dioxide; 6.4; 17.8
CC(=O)Oc1cc([N+](=O)[O-])c2ccc(N)cc2n1 + water (O) = CC(=O)Oc1ccc2ccc(N)cc2n1 + nitric acid (O[N+](=O)[O-]): reverse of the nitration of the aromatic ring with nitric acid; 25.2; 23.8
ethane (CC) + Nc1ccc2ccc(OC=O)nc2c1 = CC(=O)Oc1ccc2ccc(N)cc2n1 + methane (C): reverse of the exchange of groups with methane; -8.9; -8.4
CC(=O)Oc1ccc2cc(Cl)c(N)cc2n1 + hydrogen chloride (Cl) = CC(=O)Oc1ccc2ccc(N)cc2n1 + chlorine (ClCl): reverse of the chlorination of the aromatic ring; 29.8; 29.1
acetic acid (CC(=O)O) + Nc1ccc2ccc(O)nc2c1 = CC(=O)Oc1ccc2ccc(N)cc2n1 + water (O): reverse of the hydrolysis of the C(=O)-O bond; 7.7; 8.8
CC(=O)Oc1ccc2ccc(N)c(Cl)c2n1 + hydrogen chloride (Cl) = CC(=O)Oc1ccc2ccc(N)cc2n1 + chlorine (ClCl): reverse of the chlorination of the aromatic ring; 28.8; 28.1
CC(=O)Oc1ccc2c([N+](=O)[O-])cc(N)cc2n1 + water (O) = CC(=O)Oc1ccc2ccc(N)cc2n1 + nitric acid (O[N+](=O)[O-]): reverse of the nitration of the aromatic ring with nitric acid; 26.7; 25.3
Nc1ccc2ccc(OC(=O)CCl)nc2c1 + hydrogen chloride (Cl) = CC(=O)Oc1ccc2ccc(N)cc2n1 + chlorine (ClCl): reverse of the chlorination of a saturated carbon; 22.9; 21.9
CC1(N)CCOCO1 + methylamine (CN) = NCC1(N)CCOCO1 + methane (C): reverse of the exchange of groups with methane; -5.8; -3.7
NCC1(N)CCOC(Cl)O1 + hydrogen chloride (Cl) = NCC1(N)CCOCO1 + chlorine (ClCl): reverse of the chlorination of a saturated carbon; 33.7; 33.2
NC(Cl)C1(N)CCOCO1 + hydrogen chloride (Cl) = NCC1(N)CCOCO1 + chlorine (ClCl): reverse of the chlorination of a saturated carbon; 34.4; 33.5
N=CC(O)CCO = N=CC=CCO + water (O): reverse of the addition of water to the C=C bond; 11.1; -1.0
NCC=CCO = N=CC=CCO + hydrogen ([H][H]): reverse of the hydrogenation of the C=N bond; 19.4; 11.3
N=CCC(Cl)CO = N=CC=CCO + hydrogen chloride (Cl): reverse of the addition of hydrogen chloride to the C=C bond; 14.0; 2.8
N=CC(Br)CCO = N=CC=CCO + hydrogen bromide (Br): reverse of the addition of hydrogen bromide to the C=C bond; 14.6; 4.0
N=CC1CC=CCC1CO = N=CC=CCO + 1,3-butadiene (C=CC=C): reverse of the Diels-Alder reaction with 1,3-butadiene; 39.1; 23.6
N=CC=CC(O)Cl + hydrogen chloride (Cl) = N=CC=CCO + chlorine (ClCl): reverse of the chlorination of a saturated carbon; 32.6; 32.1
N=CCCCO = N=CC=CCO + hydrogen ([H][H]): reverse of the hydrogenation of the C=C bond; 28.0; 18.8
N=CC(Br)C(Br)CO = N=CC=CCO + bromine (BrBr): reverse of the addition of bromine to the C=C bond; 26.0; 14.4
C=CC(SC=CN)c1ccc([N+](=O)[O-])c(Cl)c1 + hydrogen chloride (Cl) = C=CC(SC=CN)c1ccc([N+](=O)[O-])cc1 + chlorine (ClCl): reverse of the chlorination of the aromatic ring; 22.5; 21.8
C=CC(SC(Br)C(N)Br)c1ccc([N+](=O)[O-])cc1 = C=CC(SC=CN)c1ccc([N+](=O)[O-])cc1 + bromine (BrBr): reverse of the addition of bromine to the C=C bond; 23.5; 11.5
CC(Br)C(SC=CN)c1ccc([N+](=O)[O-])cc1 = C=CC(SC=CN)c1ccc([N+](=O)[O-])cc1 + hydrogen bromide (Br): reverse of the addition of hydrogen bromide to the C=C bond; 19.1; 7.7
NC=CSC(c1ccc([N+](=O)[O-])cc1)C(Br)CBr = C=CC(SC=CN)c1ccc([N+](=O)[O-])cc1 + bromine (BrBr): reverse of the addition of bromine to the C=C bond; 28.8; 16.3
C=CC(SC(O)CN)c1ccc([N+](=O)[O-])cc1 = C=CC(SC=CN)c1ccc([N+](=O)[O-])cc1 + water (O): reverse of the addition of water to the C=C bond; 5.1; -6.5
C=CC(SC1CC=CCC1N)c1ccc([N+](=O)[O-])cc1 = C=CC(SC=CN)c1ccc([N+](=O)[O-])cc1 + 1,3-butadiene (C=CC=C): reverse of the Diels-Alder reaction with 1,3-butadiene; 34.7; 19.5
C=CC(SC=CN)c1ccc([N+](=O)[O-])c([N+](=O)[O-])c1 + water (O) = C=CC(SC=CN)c1ccc([N+](=O)[O-])cc1 + nitric acid (O[N+](=O)[O-]): reverse of the nitration of the aromatic ring with nitric acid; 19.4; 17.7
C=CC(SC=CN)c1ccc(N)cc1 + 2 water (O) = C=CC(SC=CN)c1ccc([N+](=O)[O-])cc1 + 3 hydrogen ([H][H]): reverse of the reduction of the nitro group with hydrogen; 108.1; 105.1
COC1C=CC(=O)CC1 + hydrogen bromide (Br) = COC1CCC(=O)C(Br)C1: reverse of the loss of hydrogen bromide; -13.1; -2.2
CN=C1CCC(OC)CC1Br + water (O) = COC1CCC(=O)C(Br)C1 + methylamine (CN): reverse of the imine formation with methylamine; 1.6; 0.3
COC1CC(Br)C(=O)CC1Cl + hydrogen chloride (Cl) = COC1CCC(=O)C(Br)C1 + chlorine (ClCl): reverse of the chlorination of a saturated carbon; 28.3; 27.6
COC1CCC(O)(C#N)C(Br)C1 = COC1CCC(=O)C(Br)C1 + hydrogen cyanide (C#N): reverse of the addition of hydrogen cyanide to the carbonyl group; 15.3; 3.4
COC1CCC(=NO)C(Br)C1 + water (O) = COC1CCC(=O)C(Br)C1 + hydroxylamine (NO): reverse of the oxime formation; 10.1; 8.2
COC1CCC(O)(O)C(Br)C1 = COC1CCC(=O)C(Br)C1 + water (O): reverse of the hydration of the carbonyl group; 10.7; -1.6
COC1CCC(O)(OC)C(Br)C1 = COC1CCC(=O)C(Br)C1 + methanol (CO): reverse of the addition of methanol to the carbonyl group; 10.1; -3.6
COC1CC(Cl)C(=O)C(Br)C1 + hydrogen chloride (Cl) = COC1CCC(=O)C(Br)C1 + chlorine (ClCl): reverse of the chlorination of a saturated carbon; 26.6; 26.0
CC(C)c1ccc2cccnc2c1 = c1cnc2cc(C3CC3)ccc2c1 + hydrogen ([H][H]): reverse of the opening of the three-membered ring with hydrogen; 36.6; 28.8
CCCc1ccc2cccnc2c1 = c1cnc2cc(C3CC3)ccc2c1 + hydrogen ([H][H]): reverse of the opening of the three-membered ring with hydrogen; 35.6; 28.2
ClC1CC1c1ccc2cccnc2c1 + hydrogen chloride (Cl) = c1cnc2cc(C3CC3)ccc2c1 + chlorine (ClCl): reverse of the chlorination of a saturated carbon; 28.0; 27.5
ClC1(c2ccc3cccnc3c2)CC1 + hydrogen chloride (Cl) = c1cnc2cc(C3CC3)ccc2c1 + chlorine (ClCl): reverse of the chlorination of a saturated carbon; 28.1; 27.5
Clc1cc(C2CC2)cc2ncccc12 + hydrogen chloride (Cl) = c1cnc2cc(C3CC3)ccc2c1 + chlorine (ClCl): reverse of the chlorination of the aromatic ring; 29.5; 28.9
Clc1cnc2cc(C3CC3)ccc2c1 + hydrogen chloride (Cl) = c1cnc2cc(C3CC3)ccc2c1 + chlorine (ClCl): reverse of the chlorination of the aromatic ring; 28.8; 28.2
O=[N+]([O-])c1cc(C2CC2)cc2ncccc12 + water (O) = c1cnc2cc(C3CC3)ccc2c1 + nitric acid (O[N+](=O)[O-]): reverse of the nitration of the aromatic ring with nitric acid; 27.4; 26.0
O=[N+]([O-])c1cnc2cc(C3CC3)ccc2c1 + water (O) = c1cnc2cc(C3CC3)ccc2c1 + nitric acid (O[N+](=O)[O-]): reverse of the nitration of the aromatic ring with nitric acid; 29.3; 27.8
CCN(C)CS = C=CN(C)CS + hydrogen ([H][H]): reverse of the hydrogenation of the C=C bond; 25.1; 16.3
CN(CS)C1CC=CCC1 = C=CN(C)CS + 1,3-butadiene (C=CC=C): reverse of the Diels-Alder reaction with 1,3-butadiene; 33.5; 18.6
C=CN(CS)CCl + hydrogen chloride (Cl) = C=CN(C)CS + chlorine (ClCl): reverse of the chlorination of a saturated carbon; 29.5; 29.6
C=CN(C)C(S)Cl + hydrogen chloride (Cl) = C=CN(C)CS + chlorine (ClCl): reverse of the chlorination of a saturated carbon; 29.0; 28.3
CN(CS)C(Br)CBr = C=CN(C)CS + bromine (BrBr): reverse of the addition of bromine to the C=C bond; 27.3; 16.4
CN(CS)CCCl = C=CN(C)CS + hydrogen chloride (Cl): reverse of the addition of hydrogen chloride to the C=C bond; 8.5; -1.6
CC(O)N(C)CS = C=CN(C)CS + water (O): reverse of the addition of water to the C=C bond; 11.2; -0.3
CN(CS)CCO = C=CN(C)CS + water (O): reverse of the addition of water to the C=C bond; 4.6; -6.9
CC(=O)OC1CCCC(C(C)C)N1 = CC(=O)OC1CCCC(C2CC2)N1 + hydrogen ([H][H]): reverse of the opening of the three-membered ring with hydrogen; 37.4; 29.2
CC(=O)OC1NC(C2CC2)CCC1Cl + hydrogen chloride (Cl) = CC(=O)OC1CCCC(C2CC2)N1 + chlorine (ClCl): reverse of the chlorination of a saturated carbon; 29.5; 28.3
ethane (CC) + O=COC1CCCC(C2CC2)N1 = CC(=O)OC1CCCC(C2CC2)N1 + methane (C): reverse of the exchange of groups with methane; -12.2; -12.1
acetic acid (CC(=O)O) + OC1CCCC(C2CC2)N1 = CC(=O)OC1CCCC(C2CC2)N1 + water (O): reverse of the hydrolysis of the C(=O)-O bond; -3.7; -2.3
CC(=O)OC1(Cl)CCCC(C2CC2)N1 + hydrogen chloride (Cl) = CC(=O)OC1CCCC(C2CC2)N1 + chlorine (ClCl): reverse of the chlorination of a saturated carbon; 25.8; 24.7
CCCC1CCCC(OC(C)=O)N1 = CC(=O)OC1CCCC(C2CC2)N1 + hydrogen ([H][H]): reverse of the opening of the three-membered ring with hydrogen; 35.1; 27.4
acetylene (C#C) + C=NC(=O)CCC = C#CCCC(=O)N=C + methane (C): reverse of the exchange of groups with methane; -6.5; -6.4
C#CCCC(=O)NC = C#CCCC(=O)N=C + hydrogen ([H][H]): reverse of the hydrogenation of the C=N bond; 37.1; 29.1
C=CCCC(=O)N=C = C#CCCC(=O)N=C + hydrogen ([H][H]): reverse of the hydrogenation of the C#C bond to C=C; 40.4; 31.8
C#CC(Cl)CC(=O)N=C + hydrogen chloride (Cl) = C#CCCC(=O)N=C + chlorine (ClCl): reverse of the chlorination of a saturated carbon; 26.3; 25.9
C#CCCC + C=NC=O = C#CCCC(=O)N=C + methane (C): reverse of the exchange of groups with methane; -11.5; -9.3
C#CCC(Cl)C(=O)N=C + hydrogen chloride (Cl) = C#CCCC(=O)N=C + chlorine (ClCl): reverse of the chlorination of a saturated carbon; 26.2; 25.9
CC1Cc2nc(Cl)oc21 + methanol (CO) = OCC1Cc2nc(Cl)oc21 + methane (C): reverse of the exchange of groups with methane; -5.6; -3.5
C=C1Cc2nc(Cl)oc21 + water (O) = OCC1Cc2nc(Cl)oc21: reverse of the loss of water; -7.9; 3.3
O=CC1Cc2nc(Cl)oc21 + hydrogen ([H][H]) = OCC1Cc2nc(Cl)oc21: reverse of the loss of hydrogen from the alcohol; -19.4; -10.4
OC(Cl)C1Cc2nc(Cl)oc21 + hydrogen chloride (Cl) = OCC1Cc2nc(Cl)oc21 + chlorine (ClCl): reverse of the chlorination of a saturated carbon; 33.3; 32.7
OCC1c2oc(Cl)nc2C1Cl + hydrogen chloride (Cl) = OCC1Cc2nc(Cl)oc21 + chlorine (ClCl): reverse of the chlorination of a saturated carbon; 29.6; 28.8
COC(C)(O)CC=NCCN = CC(=O)CC=NCCN + methanol (CO): reverse of the addition of methanol to the carbonyl group; 13.1; -1.6
NCCN=CCC(=O)CCl + hydrogen chloride (Cl) = CC(=O)CC=NCCN + chlorine (ClCl): reverse of the chlorination of a saturated carbon; 25.8; 24.5
CN=C(C)CC=NCCN + water (O) = CC(=O)CC=NCCN + methylamine (CN): reverse of the imine formation with methylamine; 2.2; 0.5
acetaldehyde (CC=O) + CCC=NCCN = CC(=O)CC=NCCN + methane (C): reverse of the exchange of groups with methane; -8.1; -6.1
CC(=O)C(Cl)C=NCCN + hydrogen chloride (Cl) = CC(=O)CC=NCCN + chlorine (ClCl): reverse of the chlorination of a saturated carbon; 26.4; 25.6
CC(=O)CCNCCN = CC(=O)CC=NCCN + hydrogen ([H][H]): reverse of the hydrogenation of the C=N bond; 21.7; 13.0
CC(CC=NCCN)=NO + water (O) = CC(=O)CC=NCCN + hydroxylamine (NO): reverse of the oxime formation; 11.8; 10.1
CC(O)CC=NCCN = CC(=O)CC=NCCN + hydrogen ([H][H]): reverse of the hydrogenation of the C=O bond; 16.2; 6.4